**Calculated enthalpies of isomers (gas phase, 298.15 K)**

**C14H19N3O3S2 (±0.014 eV)**

isomer: enthalpy above the lowest of these (eV)
O=S(=O)(Nc1cccnc1)[C@H]1OCS[C@H]2C[C@H]3NCC[C@H]3[C@@H]12: 0.000
O=S(=O)(Nc1cccnc1)[C@H]1OCS[C@@H]2C[C@H]3NCC[C@H]3[C@H]21: 0.067
O=S(=O)(Nc1cccnc1)[C@H]1OCS[C@H]2C[C@H]3NCC[C@@H]3[C@H]12: 0.663
O=S(=O)(Nc1cccnc1)[C@H]1OCS[C@H]2C[C@@H]3NCC[C@H]3[C@@H]12: 0.685

**C7H3F3N6O2 (±0.012 eV)**

FC(F)(F)O/C(=C\c1nccnn1)c1nnon1: 0.000
FC(F)(F)O/C(=C/c1nccnn1)c1nnon1: 0.051

**C16H25NO (±0.03 eV)**

CC(=O)Nc1cc(C(C)(C)C)cc(C(C)(C)C)c1: 0.000
CC(C)(C)CNC(=O)c1cccc(C(C)(C)C)c1: 0.030
CC(C)(C)CC(=O)Nc1cccc(C(C)(C)C)c1: 0.047
CC(=O)Nc1ccc(C(C)(C)C)cc1C(C)(C)C: 0.241
CC(C)(C)C(NC(=O)c1ccccc1)C(C)(C)C: 0.371
C[C@H]1CC[C@@](CCO)(CCCc2ccccc2)N1: 1.013
CC(C)c1ccc2c(c1CO)CCCC[C@H](N)C2: 1.041
C[C@H](c1cccc(CCO)c1)[C@H]1CCCCNC1: 1.316

**C11H17N3O2S (±0.012 eV)**

CN(c1ccncc1)[C@H]1CCC[C@@H]1S(N)(=O)=O: 0.000
CN(c1ccncc1)[C@H]1CCC[C@H]1S(N)(=O)=O: 0.136

**C7H9F3O (±0.02 eV)**

COC/C=C/C=C/C(F)(F)F: 0.000
CCC=C=CCOC(F)(F)F: 0.149
C=C(CF)CO/C=C/C(F)F: 0.537
COCCC=C=CC(F)(F)F: 0.663

**C13H16N4O (±0.03 eV)**

O=C(Nc1nccc2cc[nH]c12)[C@H]1CCCNC1: 0.000
c1ncc2c(OC3CCCCCC3)ncnc2n1: 0.747
C[C@H]1CNC[C@H](Oc2nccc3nccnc23)C1: 1.057
CC(C)(C)c1cnnc(Nc2ccncc2)c1O: 1.606
C#C[C@H]1CNN(CN[C@@H]2COc3cnccc32)C1: 4.565